# Computed reaction enthalpies from bond strengths (isolated molecules, 298.15 K, bond dissociation enthalpies in kJ/mol, from a machine-learned potential, ±2 kJ/mol)

CC#CCC(Br)CN + O → CC#CCC(O)Br + CN
Broken: C-C in CC#CCC(Br)CN 353, O-H in O 496
Formed: C-O in CC#CCC(O)Br 411, C-H in CN 388
ΔH = 849 - 799 = 50 kJ/mol

CC(=O)C(C)CN + Cl → CC(=O)Cl + CCCN
Broken: C-C in CC(=O)C(C)CN 349, Cl-H in Cl 431
Formed: C-Cl in CC(=O)Cl 352, C-H in CCCN 415
ΔH = 780 - 767 = 13 kJ/mol